**Vibrations, computed (isolated molecules, harmonic)**

NCc1cc2cccc(C(N)=O)c2[nH]1, C10H11N3O

Harmonic vibrations (cm^-1): 54, 58, 101, 135, 152, 223, 253, 259, 321, 331, 353, 392, 403, 464, 530, 544, 570, 589, 615, 631, 654, 707, 742, 750, 756, 791, 827, 853, 880, 909, 973, 987, 991, 1004, 1069, 1078, 1106, 1159, 1173, 1188, 1210, 1242, 1301, 1321, 1339, 1380, 1410, 1423, 1454, 1482, 1512, 1532, 1603, 1620, 1642, 1654, 1660, 1732, 3012, 3060, 3179, 3187, 3205, 3248, 3506, 3598, 3606, 3628, 3741
Zero-point energy: 5.521 eV
Entropy at 298.15 K (vibrations below 60 cm^-1 counted as 60): 456.7 J/(mol K)
Rotational constants (GHz): 1.042, 0.563, 0.372

NCc1cc2cccc(Cl)c2[nH]1, C9H9ClN2

Harmonic vibrations (cm^-1): 62, 102, 148, 160, 223, 264, 271, 325, 372, 416, 508, 516, 521, 570, 579, 618, 668, 726, 746, 772, 808, 863, 874, 898, 956, 970, 988, 1006, 1067, 1070, 1156, 1163, 1187, 1221, 1225, 1302, 1324, 1346, 1376, 1420, 1452, 1476, 1511, 1532, 1598, 1624, 1660, 1668, 3019, 3063, 3187, 3201, 3214, 3249, 3507, 3596, 3658
Zero-point energy: 4.526 eV
Entropy at 298.15 K (vibrations below 60 cm^-1 counted as 60): 419.3 J/(mol K)
Rotational constants (GHz): 1.262, 0.628, 0.426

NCc1cc2cccc(S)c2[nH]1, C9H10N2S

Harmonic vibrations (cm^-1): 62, 102, 122, 144, 155, 223, 262, 268, 326, 369, 413, 496, 507, 532, 571, 585, 619, 668, 726, 755, 772, 808, 862, 873, 907, 944, 959, 975, 988, 1005, 1067, 1070, 1156, 1164, 1187, 1220, 1226, 1302, 1320, 1342, 1374, 1420, 1450, 1472, 1511, 1528, 1597, 1625, 1655, 1660, 2675, 3018, 3062, 3182, 3194, 3206, 3247, 3506, 3597, 3655
Zero-point energy: 4.754 eV
Entropy at 298.15 K (vibrations below 60 cm^-1 counted as 60): 433.2 J/(mol K)
Rotational constants (GHz): 1.256, 0.630, 0.427

NCc1cccc2cc(-c3ccccc3)[nH]c12, C15H14N2

Harmonic vibrations (cm^-1): 39, 59, 82, 103, 147, 180, 203, 258, 286, 296, 319, 366, 409, 411, 472, 516, 538, 568, 592, 605, 615, 631, 659, 693, 705, 736, 757, 766, 786, 815, 856, 874, 882, 907, 929, 953, 971, 982, 988, 1004, 1016, 1031, 1048, 1074, 1084, 1093, 1100, 1173, 1175, 1186, 1200, 1203, 1259, 1266, 1300, 1310, 1341, 1352, 1366, 1390, 1420, 1435, 1479, 1486, 1513, 1519, 1540, 1592, 1628, 1642, 1653, 1656, 1660, 3008, 3050, 3170, 3177, 3183, 3184, 3192, 3199, 3201, 3209, 3249, 3495, 3583, 3601
Zero-point energy: 6.983 eV
Entropy at 298.15 K (vibrations below 60 cm^-1 counted as 60): 484.6 J/(mol K)
Rotational constants (GHz): 1.049, 0.270, 0.221

NCc1cccc2cc(C(=O)O)[nH]c12, C10H10N2O2

Harmonic vibrations (cm^-1): 70, 87, 102, 115, 156, 214, 261, 268, 312, 337, 381, 439, 498, 549, 557, 568, 589, 602, 622, 666, 678, 744, 759, 774, 800, 843, 874, 877, 914, 975, 979, 988, 1035, 1076, 1092, 1126, 1175, 1177, 1189, 1223, 1268, 1303, 1324, 1356, 1379, 1417, 1422, 1464, 1475, 1512, 1539, 1579, 1638, 1656, 1661, 1787, 3008, 3053, 3171, 3188, 3204, 3264, 3499, 3588, 3612, 3782
Zero-point energy: 5.197 eV
Entropy at 298.15 K (vibrations below 60 cm^-1 counted as 60): 447.4 J/(mol K)
Rotational constants (GHz): 1.176, 0.508, 0.359

NCc1cccc2cc(C(F)(F)F)[nH]c12, C10H9F3N2

Harmonic vibrations (cm^-1): 21, 77, 100, 108, 152, 213, 217, 260, 300, 313, 356, 394, 423, 482, 506, 547, 566, 588, 597, 605, 630, 687, 715, 759, 764, 787, 832, 876, 883, 915, 966, 976, 981, 1033, 1079, 1089, 1109, 1166, 1176, 1187, 1211, 1218, 1268, 1272, 1306, 1345, 1367, 1407, 1422, 1464, 1478, 1512, 1540, 1612, 1644, 1656, 1662, 3012, 3055, 3172, 3189, 3205, 3267, 3497, 3584, 3595
Zero-point energy: 4.922 eV
Entropy at 298.15 K (vibrations below 60 cm^-1 counted as 60): 462.6 J/(mol K)
Rotational constants (GHz): 1.060, 0.402, 0.311